Deprotonation enthalpies (computed, gas phase, 298.15 K, ±2 kJ/mol)

Nc1cccc(CO)n1:

| ion formed | atom | deprotonation enthalpy (kJ/mol) |
| --- | --- | --- |
| [NH-]c1cccc(CO)n1 | N | 1487 |
| Nc1cccc(C[O-])n1 | O | 1557 |

Nc1cccc(Cl)n1:

| ion formed | atom | deprotonation enthalpy (kJ/mol) |
| --- | --- | --- |
| [NH-]c1cccc(Cl)n1 | N | 1481 |